Proton affinity by substituent, computed (isolated molecules, 298.15 K, ±2 kJ/mol):

| substituent | molecule | product | proton affinity (kJ/mol) |
| --- | --- | --- | --- |
| fluoro | NC(F)C(=O)OCF | [NH3+]C(F)C(=O)OCF | 830.6 |
| cyano | N#CC(N)C(=O)OCF | N#CC([NH3+])C(=O)OCF | 831.8 |
| trifluoromethyl | NC(C(=O)OCF)C(F)(F)F | [NH3+]C(C(=O)OCF)C(F)(F)F | 847.7 |
| mercapto | NC(S)C(=O)OCF | [NH3+]C(S)C(=O)OCF | 874.4 |
| methoxy | COC(N)C(=O)OCF | COC([NH3+])C(=O)OCF | 884.3 |
| ethynyl | C#CC(N)C(=O)OCF | C#CC([NH3+])C(=O)OCF | 885.8 |
| formyl | NC(C=O)C(=O)OCF | [NH3+]C(C=O)C(=O)OCF | 888.5 |
| methyl | CC(N)C(=O)OCF | CC([NH3+])C(=O)OCF | 899.7 |
| dimethylamino | CN(C)C(N)C(=O)OCF | CN(C)C([NH3+])C(=O)OCF | 910.3 |
| acetyl | CC(=O)C(N)C(=O)OCF | CC(=O)C([NH3+])C(=O)OCF | 912.0 |
| carbamoyl | NC(=O)C(N)C(=O)OCF | NC(=O)C([NH3+])C(=O)OCF | 913.1 |
| tert-butyl | CC(C)(C)C(N)C(=O)OCF | CC(C)(C)C([NH3+])C(=O)OCF | 914.9 |